Computed positions (Å), relaxed molecules. Atoms in the order of the SMILES, hydrogens last

# CS(=O)(=O)CCN

atom	x (Å)	y (Å)	z (Å)
C1	1.297	0.087	-2.068
S2	-0.170	-0.038	-1.095
O3	-1.137	0.880	-1.625
O4	-0.510	-1.430	-0.983
C5	0.332	0.552	0.505
C6	-0.778	0.324	1.525
N7	-0.758	-1.059	1.987
H8	1.629	1.121	-2.087
H9	2.056	-0.572	-1.658
H10	1.014	-0.236	-3.067
H11	1.229	0.011	0.801
H12	0.549	1.612	0.375
H13	-1.730	0.646	1.091
H14	-0.576	0.972	2.378
H15	-1.457	-1.193	2.704
H16	-0.989	-1.676	1.219

Double bonds: S2=O3, S2=O4

Angles: C1–S2–O3 108°, C1–S2–O4 108°, C1–S2–C5 104°, O3–S2–O4 119°, O3–S2–C5 108°, O4–S2–C5 109°, S2–C5–C6 110°, C5–C6–N7 110°

# COc1ccc([C@@H](C(N)=O)c2ccccc2)cc1

atom	x (Å)	y (Å)	z (Å)
C1	-1.225	3.059	-3.786
O2	-0.007	3.155	-3.073
C3	0.174	2.288	-2.044
C4	1.392	2.392	-1.368
C5	1.667	1.550	-0.306
C6	0.747	0.583	0.112
C7	1.065	-0.281	1.315
C8	0.741	0.389	2.654
N9	-0.238	1.332	2.630
O10	1.299	0.051	3.679
C11	0.423	-1.652	1.233
C12	0.961	-2.587	0.347
C13	0.382	-3.840	0.198
C14	-0.750	-4.176	0.934
C15	-1.290	-3.254	1.821
C16	-0.706	-1.999	1.971
C17	-0.457	0.487	-0.574
C18	-0.755	1.332	-1.645
H19	-1.340	2.073	-4.238
H20	-2.079	3.263	-3.137
H21	-1.175	3.811	-4.566
H22	2.104	3.136	-1.695
H23	2.614	1.641	0.211
H24	2.146	-0.429	1.352
H25	-0.552	1.717	1.758
H26	-0.413	1.836	3.481
H27	1.839	-2.326	-0.231
H28	0.814	-4.553	-0.490
H29	-1.203	-5.152	0.820
H30	-2.164	-3.510	2.403
H31	-1.131	-1.293	2.673
H32	-1.181	-0.264	-0.283
H33	-1.700	1.224	-2.154

Double bond: C8=O10
Aromatic bonds: C3:C4, C3:C18, C4:C5, C5:C6, C6:C17, C11:C12, C11:C16, C12:C13, C13:C14, C14:C15, C15:C16, C17:C18

Angles: C1–O2–C3 117°, O2–C3–C4 116°, O2–C3–C18 125°, C4–C3–C18 120°, C3–C4–C5 120°, C4–C5–C6 121°, C5–C6–C7 120°, C5–C6–C17 118°, C7–C6–C17 122°, C6–C7–C8 114°, C6–C7–C11 113°, C8–C7–C11 111°, C7–C8–N9 116°, C7–C8–O10 121°, N9–C8–O10 123°, C7–C11–C12 118°, C7–C11–C16 123°, C12–C11–C16 119°, C11–C12–C13 121°, C12–C13–C14 120°, C13–C14–C15 120°, C14–C15–C16 120°, C11–C16–C15 120°, C6–C17–C18 121°, C3–C18–C17 120°